Calculated reaction enthalpies from bond strengths (gas phase, 298.15 K, bond dissociation enthalpies in kJ/mol, machine-learned potential, ±3 kJ/mol)

C=CCNS(=O)(=O)c1cccc(C2CC2)c1 + ClCl → O=S(=O)(NCCl)c1cccc(C2CC2)c1 + C=CCl; broken C-C in C=CCNS(=O)(=O)c1cccc(C2CC2)c1 398, Cl-Cl in ClCl 242; formed C-Cl in O=S(=O)(NCCl)c1cccc(C2CC2)c1 337, C-Cl in C=CCl 396; ΔH 640 - 733 = -93 kJ/mol

C=CCNS(=O)(=O)c1cccc(CN)c1 + Cl → C=CCCl + NCc1cccc(S(N)(=O)=O)c1; broken C-N in C=CCNS(=O)(=O)c1cccc(CN)c1 315, Cl-H in Cl 431; formed C-Cl in C=CCCl 290, N-H in NCc1cccc(S(N)(=O)=O)c1 444; ΔH 746 - 734 = 12 kJ/mol